# Calculated reaction energies (isolated molecules, 298.15 K, machine-learned potential, ±2 kJ/mol)

reaction: type; heat of reaction (kJ/mol); Gibbs energy of reaction (kJ/mol); log10 K
Cc1ccn(C(N)=O)c1 + nitric acid (O[N+](=O)[O-]) → Cc1ccn(C(N)=O)c1[N+](=O)[O-] + water (O): nitration of the aromatic ring with nitric acid; -106.3; -97.0; 17.0
C=NCCl + water (O) → C=NCO + hydrogen chloride (Cl): exchange of chlorine for hydroxyl; 7.7; 9.8; -1.7
C=NCCl + chlorine (ClCl) → C=NC(Cl)Cl + hydrogen chloride (Cl): chlorination of a saturated carbon; -111.4; -109.0; 19.1
Oc1nc(F)cs1 + chlorine (ClCl) → Oc1nc(F)c(Cl)s1 + hydrogen chloride (Cl): chlorination of the aromatic ring; -94.2; -93.0; 16.3
Oc1nc(F)cs1 + nitric acid (O[N+](=O)[O-]) → O=[N+]([O-])c1sc(O)nc1F + water (O): nitration of the aromatic ring with nitric acid; -91.4; -86.0; 15.1